Computed electron affinities of radicals (gas phase, 298.15 K, from a machine-learned potential, ±2 kJ/mol)

radical: anion | electron affinity (kJ/mol)
- [CH2]C(=O)c1cc2cccc(S)c2[nH]1: [CH2-]C(=O)c1cc2cccc(S)c2[nH]1 | 234
- CC(=O)c1cc2cccc([S])c2[nH]1: CC(=O)c1cc2cccc([S-])c2[nH]1 | 252
- CC(=O)C1=Cc2cccc(S)c2[N]1: CC(=O)c1cc2cccc(S)c2[n-]1 | 291